## Calculated conformers (gas phase, atoms numbered as in the SMILES, hydrogens last, from a machine-learned potential, ±0.4 kJ/mol)

### NN[C@@H]1CCS[C@@H]1CO[C@@]12CCNCC[C@H]1C[C@H]1CCC[C@@H]1O2

conformer,shape,ΔE (kJ/mol)
1,H24-N1-N2-C3 -29°; N1-N2-C3-C4 -175°; S6-C7-C8-O9 -71°; C7-C8-O9-C10 165°; C8-O9-C10-C11 57°; O9 on C10 axial; C11 on C10 equatorial; C15 on C16 equatorial; C19 on C18 equatorial; C21 on C22 equatorial,0.0
2,H24-N1-N2-C3 156°; N1-N2-C3-C4 -70°; S6-C7-C8-O9 66°; C7-C8-O9-C10 172°; C8-O9-C10-C11 59°; O9 on C10 axial; C11 on C10 equatorial; C15 on C16 equatorial; C19 on C18 equatorial; C21 on C22 equatorial,10.9
3,H24-N1-N2-C3 157°; N1-N2-C3-C4 -69°; S6-C7-C8-O9 -64°; C7-C8-O9-C10 166°; C8-O9-C10-C11 57°; O9 on C10 axial; C11 on C10 equatorial; C15 on C16 equatorial; C19 on C18 equatorial; C21 on C22 equatorial,11.2
4,H24-N1-N2-C3 -84°; N1-N2-C3-C4 -66°; S6-C7-C8-O9 175°; C7-C8-O9-C10 176°; C8-O9-C10-C11 61°; O9 on C10 axial; C11 on C10 equatorial; C15 on C16 equatorial; C19 on C18 equatorial; C21 on C22 equatorial,15.5
5,H24-N1-N2-C3 -32°; N1-N2-C3-C4 -82°; S6-C7-C8-O9 -63°; C7-C8-O9-C10 166°; C8-O9-C10-C11 60°; O9 on C10 axial; C11 on C10 equatorial; C15 on C16 equatorial; C19 on C18 equatorial; C21 on C22 equatorial; hydrogen bond N2-H···O9 2.01 Å,20.1

### NN[C@@H]1CCS[C@@H]1CO[C@]12CCNCC[C@H]1C[C@@H]1CCC[C@H]1O2

conformer,shape,ΔE (kJ/mol)
1,H24-N1-N2-C3 92°; N1-N2-C3-C4 -58°; S6-C7-C8-O9 66°; C7-C8-O9-C10 -166°; C8-O9-C10-C11 -63°; O9 on C10 axial; C11 on C10 equatorial; C15 on C16 axial; C19 on C18 equatorial; C21 on C22 equatorial,0.0
2,H24-N1-N2-C3 83°; N1-N2-C3-C4 -174°; S6-C7-C8-O9 59°; C7-C8-O9-C10 -168°; C8-O9-C10-C11 -64°; O9 on C10 axial; C11 on C10 equatorial; C15 on C16 axial; C19 on C18 equatorial; C21 on C22 equatorial,2.1
3,H24-N1-N2-C3 89°; N1-N2-C3-C4 -160°; S6-C7-C8-O9 58°; C7-C8-O9-C10 -168°; C8-O9-C10-C11 -65°; O9 on C10 axial; C11 on C10 equatorial; C15 on C16 axial; C19 on C18 equatorial; C21 on C22 equatorial,4.3
4,H24-N1-N2-C3 -88°; N1-N2-C3-C4 -175°; S6-C7-C8-O9 174°; C7-C8-O9-C10 -161°; C8-O9-C10-C11 69°; O9 on C10 axial; C11 on C10 equatorial; C15 on C16 axial; C19 on C18 equatorial; C21 on C22 equatorial; hydrogen bond N1-H···O9 2.23 Å,4.8
5,H24-N1-N2-C3 -86°; N1-N2-C3-C4 -62°; S6-C7-C8-O9 60°; C7-C8-O9-C10 113°; C8-O9-C10-C11 -62°; O9 on C10 axial; C11 on C10 equatorial; C15 on C16 axial; C19 on C18 equatorial; C21 on C22 equatorial,8.5

### Nc1ccc(CNC(=O)COC(F)(F)F)cc1

conformer,shape,ΔE (kJ/mol)
1,H18-N1-C2-C3 27°; C4-C5-C6-N7 101°; C5-C6-N7-C8 90°; C6-N7-C8-O9 5°; N7-C8-C10-O11 -2°,0.0
2,H18-N1-C2-C3 -157°; C4-C5-C6-N7 102°; C5-C6-N7-C8 91°; C6-N7-C8-O9 4°; N7-C8-C10-O11 2°,0.1
3,H18-N1-C2-C3 -157°; C4-C5-C6-N7 -65°; C5-C6-N7-C8 136°; C6-N7-C8-O9 1°; N7-C8-C10-O11 4°,1.6
4,H18-N1-C2-C3 -157°; C4-C5-C6-N7 74°; C5-C6-N7-C8 -93°; C6-N7-C8-O9 -7°; N7-C8-C10-O11 -10°,1.9
5,H18-N1-C2-C3 -26°; C4-C5-C6-N7 77°; C5-C6-N7-C8 -165°; C6-N7-C8-O9 0°; N7-C8-C10-O11 3°,2.1

### N#CCNC(=O)NCS

conformer,shape,ΔE (kJ/mol)
1,C2-C3-N4-C5 171°; C3-N4-C5-O6 -9°; N4-C5-N7-C8 170°; C5-N7-C8-S9 -74°; N7-C8-S9-H16 70°,0.0
2,C2-C3-N4-C5 82°; C3-N4-C5-O6 10°; N4-C5-N7-C8 -15°; C5-N7-C8-S9 76°; N7-C8-S9-H16 53°,6.2
3,C2-C3-N4-C5 169°; C3-N4-C5-O6 -8°; N4-C5-N7-C8 14°; C5-N7-C8-S9 -76°; N7-C8-S9-H16 -55°,7.4
4,C2-C3-N4-C5 84°; C3-N4-C5-O6 13°; N4-C5-N7-C8 -171°; C5-N7-C8-S9 -173°; N7-C8-S9-H16 69°,7.5

### Cc1nc(CN)c(N)o1

conformer,shape,ΔE (kJ/mol)
1,N3-C4-C5-N6 154°; C4-C5-N6-H15 -70°; C4-C7-N8-H17 -133°,0.0
2,N3-C4-C5-N6 58°; C4-C5-N6-H15 57°; C4-C7-N8-H17 9°,7.9
3,N3-C4-C5-N6 77°; C4-C5-N6-H15 -170°; C4-C7-N8-H17 24°,9.8
4,N3-C4-C5-N6 72°; C4-C5-N6-H15 -53°; C4-C7-N8-H17 -122°,10.6
5,N3-C4-C5-N6 78°; C4-C5-N6-H15 60°; C4-C7-N8-H17 -14°,17.2

### N#CCC[C@@H](Br)C#N

conformer,shape,ΔE (kJ/mol)
1,C2-C3-C4-C5 57°; C3-C4-C5-Br6 62°,0.0
2,C2-C3-C4-C5 -61°; C3-C4-C5-Br6 178°,0.5
3,C2-C3-C4-C5 -178°; C3-C4-C5-Br6 179°,5.1
4,C2-C3-C4-C5 178°; C3-C4-C5-Br6 64°,5.4
5,C2-C3-C4-C5 86°; C3-C4-C5-Br6 -66°,11.0